Computed acidities (gas phase, 298.15 K, ±0.7 kcal/mol):

CN(c1c[nH]c2c(Oc3ccnnc3)cccc12)C1CCCS1:

ion formed	atom	deprotonation enthalpy (kcal/mol)
CN(c1c[n-]c2c(Oc3ccnnc3)cccc12)C1CCCS1	N	334.3

CN(c1cc(N)cc(P(C)C[Si](C)(C)C)c1)c1nccs1:

ion formed	atom	deprotonation enthalpy (kcal/mol)
CN(c1cc([NH-])cc(P(C)C[Si](C)(C)C)c1)c1nccs1	N	354.1

CN(c1cc2ccccc2cn1)c1[nH]nc2ccccc12:

ion formed	atom	deprotonation enthalpy (kcal/mol)
CN(c1cc2ccccc2cn1)c1[n-]nc2ccccc12	N	335.7

CN(c1ccc2c[nH]nc2c1)c1ccccn1:

ion formed	atom	deprotonation enthalpy (kcal/mol)
CN(c1ccc2c[n-]nc2c1)c1ccccn1	N	337.3